# Reaction enthalpies from bond strengths, calculated (isolated molecules, 298.15 K, bond dissociation enthalpies in kJ/mol, machine-learned potential, ±2 kJ/mol)

C=Cc1c[nH]c(=O)nc1N + Cl → C=Cc1c(N)nc(=O)[nH]c1Cl + [H][H]: ΔH 69 kJ/mol
  broken: C-H in C=Cc1c[nH]c(=O)nc1N 471, Cl-H in Cl 431
  formed: C-Cl in C=Cc1c(N)nc(=O)[nH]c1Cl 398, H-H in [H][H] 435